## Bond lengths and angles (computed, isolated molecules, atoms numbered as in the SMILES, hydrogens last)

### COC(=O)CNS(=O)(=O)c1cccc(C(C)=O)c1

bond,length (Å)
C1-O2,1.437
O2-C3,1.332
C3=O4,1.205
C3-C5,1.517
C5-N6,1.450
N6-S7,1.642
S7=O8,1.424
S7=O9,1.425
S7-C10,1.765
C10:C11,1.389
C11:C12,1.394
C12:C13,1.386
C13:C14,1.399
C14-C15,1.498
C15-C16,1.505
C15=O17,1.214
C14:C18,1.390
C18:C10,1.392
C1-H19,1.087
C1-H20,1.083
C1-H21,1.086
C5-H22,1.087
C5-H23,1.091
N6-H24,1.013
C11-H25,1.081
C12-H26,1.081
C13-H27,1.081
C16-H28,1.090
C16-H29,1.085
C16-H30,1.090
C18-H31,1.080

angle,value (degrees)
C1-O2-C3,114.5
O2-C3-O4,124.7
O2-C3-C5,111.4
O4-C3-C5,123.8
C3-C5-N6,112.0
C5-N6-S7,117.5
N6-S7-O8,105.4
N6-S7-O9,106.6
N6-S7-C10,105.6
O8-S7-O9,122.7
O8-S7-C10,108.4
O9-S7-C10,107.0
S7-C10-C11,119.6
S7-C10-C18,119.1

### C=C(/C=C\OC(C)=O)CCl

bond,length (Å)
C1=C2,1.342
C2-C3,1.461
C3=C4,1.336
C4-O5,1.374
O5-C6,1.367
C6-C7,1.495
C6=O8,1.198
C2-C9,1.497
C9-Cl10,1.796
C1-H11,1.081
C1-H12,1.081
C3-H13,1.082
C4-H14,1.078
C7-H15,1.088
C7-H16,1.088
C7-H17,1.084
C9-H18,1.084
C9-H19,1.085

angle,value (degrees)
C1-C2-C3,119.7
C1-C2-C9,118.9
C3-C2-C9,121.4
C2-C3-C4,129.5
C3-C4-O5,121.9
C4-O5-C6,117.0
O5-C6-C7,109.7
O5-C6-O8,123.5
C7-C6-O8,126.8
C2-C9-Cl10,111.4

### C=C(C)CCCl

bond,length (Å)
C1=C2,1.333
C2-C3,1.500
C2-C4,1.503
C4-C5,1.518
C5-Cl6,1.787
C1-H7,1.081
C1-H8,1.081
C3-H9,1.092
C3-H10,1.091
C3-H11,1.087
C4-H12,1.096
C4-H13,1.089
C5-H14,1.086
C5-H15,1.086

angle,value (degrees)
C1-C2-C3,122.1
C1-C2-C4,121.0
C3-C2-C4,116.8
C2-C4-C5,114.3
C4-C5-Cl6,111.6